# Isomers (calculated, gas phase, 298.15 K)

## C5H10BrNO (±0.008 eV)

{"isomer": "N[C@H]1COCC[C@@H]1Br", "delta_h_relative_to_the_lowest_isomer_listed_ev": 0.000}
{"isomer": "N[C@H]1COCC[C@H]1Br", "delta_h_relative_to_the_lowest_isomer_listed_ev": 0.022}

## C6H7F3N2 (±0.009 eV)

{"isomer": "C/N=C(/CC#N)CC(F)(F)F", "delta_h_relative_to_the_lowest_isomer_listed_ev": 0.000}
{"isomer": "C/N=C(\\CC#N)CC(F)(F)F", "delta_h_relative_to_the_lowest_isomer_listed_ev": 0.044}

## C13H20N6O5 (±0.015 eV)

{"isomer": "CC[C@H]1O[C@]2(O)NCCC[C@]2(C(=O)Nc2nn[nH]n2)[C@@H]1C(=O)OC", "delta_h_relative_to_the_lowest_isomer_listed_ev": 0.000}
{"isomer": "CC[C@H]1O[C@@]2(O)NCCC[C@]2(C(=O)Nc2nn[nH]n2)[C@@H]1C(=O)OC", "delta_h_relative_to_the_lowest_isomer_listed_ev": 0.087}
{"isomer": "CC[C@H]1O[C@]2(O)NCCC[C@@]2(C(=O)Nc2nn[nH]n2)[C@H]1C(=O)OC", "delta_h_relative_to_the_lowest_isomer_listed_ev": 0.240}
{"isomer": "CC[C@H]1O[C@@]2(O)NCCC[C@]2(C(=O)Nc2nn[nH]n2)[C@H]1C(=O)OC", "delta_h_relative_to_the_lowest_isomer_listed_ev": 0.324}

## C14H20N6O3S (±0.015 eV)

{"isomer": "CN[C@]12CCC[C@H]1[C@H](S(=O)(=O)Nc1cccc3n[nH]nc13)OCN2", "delta_h_relative_to_the_lowest_isomer_listed_ev": 0.000}
{"isomer": "CN[C@]12CCC[C@H]1[C@@H](S(=O)(=O)Nc1cccc3n[nH]nc13)OCN2", "delta_h_relative_to_the_lowest_isomer_listed_ev": 0.081}
{"isomer": "CN[C@]12CCC[C@@H]1[C@@H](S(=O)(=O)Nc1cccc3n[nH]nc13)OCN2", "delta_h_relative_to_the_lowest_isomer_listed_ev": 0.233}
{"isomer": "CN[C@]12CCC[C@@H]1[C@H](S(=O)(=O)Nc1cccc3n[nH]nc13)OCN2", "delta_h_relative_to_the_lowest_isomer_listed_ev": 0.283}

## C7H12N2O (±0.009 eV)

{"isomer": "C[C@H]1NCOC[C@@H]1CC#N", "delta_h_relative_to_the_lowest_isomer_listed_ev": 0.000}
{"isomer": "C[C@H]1NCOC[C@H]1CC#N", "delta_h_relative_to_the_lowest_isomer_listed_ev": 0.079}

## C7H11NO2S (±0.009 eV)

{"isomer": "CS[C@H]1CCC=C[C@@H]1[N+](=O)[O-]", "delta_h_relative_to_the_lowest_isomer_listed_ev": 0.000}
{"isomer": "CS[C@H]1CCC=C[C@H]1[N+](=O)[O-]", "delta_h_relative_to_the_lowest_isomer_listed_ev": 0.028}

## C7H16N4O3S (±0.03 eV)

{"isomer": "N[C@H]1N[C@H]2CNC[C@@H](S(N)(=O)=O)[C@@H]2CO1", "delta_h_relative_to_the_lowest_isomer_listed_ev": 0.000}
{"isomer": "CC(=O)[C@H]1CNC[C@H](NN)[C@@H]1S(N)(=O)=O", "delta_h_relative_to_the_lowest_isomer_listed_ev": 0.813}

## C17H32N2O4Si (±0.015 eV)

{"isomer": "CO[C@]1(C(=O)O)[C@H]2CCO[C@H]2C[C@@]1(NC1CCNCC1)[Si](C)(C)C", "delta_h_relative_to_the_lowest_isomer_listed_ev": 0.000}
{"isomer": "CO[C@]1(C(=O)O)[C@H]2CCO[C@@H]2C[C@]1(NC1CCNCC1)[Si](C)(C)C", "delta_h_relative_to_the_lowest_isomer_listed_ev": 0.217}